# Geometry, calculated (isolated molecules, Å, at the energy minimum)

24
C9H10N2O3
C 0.8718 -0.4853 1.2064
H 1.7005 -0.5759 3.8438
H -1.3186 2.0010 1.8880
C 0.0515 0.3630 1.9448
C -0.6111 1.4867 -0.0783
N -0.8867 1.0452 -3.1373
O -0.3266 -2.4683 -2.7603
O -0.0961 0.3051 3.2923
O -1.8992 -1.2063 -1.9499
C -0.2332 -0.2311 -3.2341
H 0.3713 -0.5945 5.0226
C 0.9413 -0.3372 -0.1770
H 0.2496 -0.5273 -4.1507
H 1.4477 -1.2621 1.6840
H 0.3320 -1.6971 3.6299
C 0.6247 -0.7040 3.9739
C -0.6887 1.3536 1.2957
H 1.1800 1.3245 -2.6713
H 1.5715 -1.0078 -0.7473
H -1.7181 0.9157 -2.5630
N -0.8822 -1.3933 -2.5976
C 0.3046 0.7992 -2.3092
C 0.2032 0.6396 -0.8327
H -1.1893 2.2565 -0.5728
SMILES: COc1ccc([C@@H]2N[C@@H]2[N+](=O)[O-])cc1